Calculated conformers of CC(C)CSSCc1ccc(C(F)(F)F)cc1 (gas phase, atoms numbered as in the SMILES, hydrogens last, machine-learned potential, ±0.004 eV)

conformer: shape, ΔE (eV)
- 1: C1-C2-C4-S5 64°; C2-C4-S5-S6 55°; C4-S5-S6-C7 87°; S5-S6-C7-C8 -61°; S6-C7-C8-C9 107°, 0.000
- 2: C1-C2-C4-S5 171°; C2-C4-S5-S6 -176°; C4-S5-S6-C7 -92°; S5-S6-C7-C8 57°; S6-C7-C8-C9 76°, 0.022
- 3: C1-C2-C4-S5 66°; C2-C4-S5-S6 176°; C4-S5-S6-C7 91°; S5-S6-C7-C8 -58°; S6-C7-C8-C9 -75°, 0.027
- 4: C1-C2-C4-S5 171°; C2-C4-S5-S6 -176°; C4-S5-S6-C7 90°; S5-S6-C7-C8 -59°; S6-C7-C8-C9 100°, 0.030
- 5: C1-C2-C4-S5 171°; C2-C4-S5-S6 -169°; C4-S5-S6-C7 90°; S5-S6-C7-C8 -58°; S6-C7-C8-C9 99°, 0.030